# Reaction thermochemistry, computed (gas phase, 298.15 K, ±1.9 kJ/mol)

reaction: type; ΔH (kJ/mol); Gibbs energy of reaction (kJ/mol)
CC(=N)S + C (methane) -> CC (ethane) + N=CS: exchange of groups with methane; 35; 33
CC(=N)S + ClCl (chlorine) -> N=C(S)CCl + Cl (hydrogen chloride): chlorination of a saturated carbon; -107; -105
CC(=N)S(C)(=O)=O + ClCl (chlorine) -> CS(=O)(=O)C(=N)CCl + Cl (hydrogen chloride): chlorination of a saturated carbon; -107; -105
CC(=N)S(C)(=O)=O + [H][H] (hydrogen) -> CC(N)S(C)(=O)=O: hydrogenation of the C=N bond; -113; -75
CC(=N)[N+](=O)[O-] + ClCl (chlorine) -> N=C(CCl)[N+](=O)[O-] + Cl (hydrogen chloride): chlorination of a saturated carbon; -92; -90
CC(=N)[N+](=O)[O-] + C (methane) -> CC (ethane) + N=C[N+](=O)[O-]: exchange of groups with methane; 41; 38
CC(=N)[SiH3] + C (methane) -> CC (ethane) + N=C[SiH3]: exchange of groups with methane; 36; 34
CC(=N)[SiH3] + ClCl (chlorine) -> N=C([SiH3])CCl + Cl (hydrogen chloride): chlorination of a saturated carbon; -112; -110